**Conformers, computed (gas phase, atoms numbered as in the SMILES, hydrogens last, ±0.4 kJ/mol)**

**C=Cc1ccc(C(=O)OC)cc1N(C)C**

conformer	shape	energy above the lowest (kJ/mol)
1	C1-C2-C3-C4 -31°; C5-C6-C7-O8 180°; C6-C7-O9-C10 180°; C11-C12-N13-C14 112°	0.0
2	C1-C2-C3-C4 31°; C5-C6-C7-O8 0°; C6-C7-O9-C10 -180°; C11-C12-N13-C14 -111°	0.9

**C=C[C@H](N)N/C=C\S(C)(=O)=O**

conformer	shape	energy above the lowest (kJ/mol)
1	C1-C2-C3-N4 -11°; C2-C3-N4-H16 179°; C2-C3-N5-C6 -153°; C3-N5-C6-C7 -163°; C6-C7-S8-C9 -100°; hydrogen bond N5-H···O11 1.99 Å	0.0
2	C1-C2-C3-N4 -123°; C2-C3-N4-H16 53°; C2-C3-N5-C6 -79°; C3-N5-C6-C7 163°; C6-C7-S8-C9 98°; hydrogen bond N5-H···O10 2.01 Å	2.7
3	C1-C2-C3-N4 -116°; C2-C3-N4-H16 -53°; C2-C3-N5-C6 175°; C3-N5-C6-C7 167°; C6-C7-S8-C9 -111°; hydrogen bond N5-H···O10 1.97 Å	2.9
4	C1-C2-C3-N4 -9°; C2-C3-N4-H16 176°; C2-C3-N5-C6 50°; C3-N5-C6-C7 165°; C6-C7-S8-C9 -113°; hydrogen bond N5-H···O11 1.96 Å	3.1
5	C1-C2-C3-N4 -122°; C2-C3-N4-H16 -51°; C2-C3-N5-C6 -74°; C3-N5-C6-C7 162°; C6-C7-S8-C9 102°; hydrogen bond N5-H···O11 1.98 Å	6.1